# Bonds broken and formed, calculated (gas phase, 298.15 K, bond dissociation enthalpies in kJ/mol, from a machine-learned potential, ±2 kJ/mol)

N#CCC(O)C=CC=O + OO → O=CC=CO + N#CCC(O)O: ΔH -294.4 kJ/mol
  broken: C-C in N#CCC(O)C=CC=O 414.0, O-O in OO 209.5
  formed: C-O in O=CC=CO 498.0, C-O in N#CCC(O)O 419.9